Geometry (computed, gas phase, Å, at the energy minimum)

32
C9H13N5O5
N -2.697 0.102 -1.350
H -3.688 2.956 1.433
C 0.419 0.083 0.684
H 4.384 -1.382 -0.221
C -0.528 -0.942 -1.701
O -2.090 1.018 2.273
C -1.326 -0.141 -0.901
C -0.887 0.387 0.304
N 2.547 -0.978 0.389
H 0.491 -3.132 -3.362
H 1.139 -1.209 2.831
C -2.698 3.390 1.321
C 1.265 -0.700 -0.106
O 0.934 0.613 1.841
H -2.275 3.590 2.302
H -2.738 4.295 0.726
H 1.194 0.272 3.821
H -0.364 -0.306 3.179
O -2.961 -0.118 -2.523
H 2.551 -1.946 -1.930
H 2.710 -0.395 1.201
O -3.503 0.496 -0.518
C 0.703 -0.221 2.989
N 3.595 -0.859 -0.573
C 0.775 -1.247 -1.315
N 1.228 -2.439 -3.370
H 3.874 0.111 -0.677
H 0.880 -1.620 -3.859
H -0.950 -1.347 -2.606
N 1.564 -2.120 -2.042
O -1.856 2.490 0.590
C -1.692 1.300 1.173
SMILES: COC(=O)c1c([N+](=O)[O-])cc(NN)c(NN)c1OC

21
C9H8O4
C -0.742 2.225 -0.581
C -2.975 1.079 -0.748
O 0.875 -1.294 0.931
C -0.972 -0.094 0.066
H -4.352 2.140 -1.408
C 2.337 -3.123 1.045
H 1.469 -3.722 1.307
O -3.413 2.263 -1.220
H 3.033 -3.695 0.443
C 1.175 1.002 0.226
C 0.372 -0.121 0.382
H -1.588 -0.972 0.191
O 2.398 -1.494 -0.728
C 0.609 2.174 -0.258
O -3.701 0.126 -0.620
C -1.529 1.089 -0.416
H 2.818 -2.814 1.971
C 1.914 -1.903 0.287
H -1.184 3.134 -0.957
H 1.227 3.051 -0.384
H 2.225 0.952 0.473
SMILES: CC(=O)Oc1cccc(C(=O)O)c1

23
C8H10O5
C 2.014 0.793 -0.538
C -2.998 -2.070 1.300
O 2.035 -0.287 -1.069
C -0.265 0.396 0.421
H -4.166 -0.640 0.270
H -2.665 -1.114 -1.532
H -0.469 -0.229 -1.653
H 1.081 1.950 1.001
H -1.363 -1.390 1.981
H -2.878 0.073 1.270
H 4.118 0.912 -2.097
O -3.811 -2.946 1.200
C 4.270 1.087 -1.036
C 0.795 1.426 0.093
O 3.069 1.605 -0.442
C -0.989 -0.215 -0.705
C -3.129 -0.729 0.578
H 4.551 0.154 -0.555
H 0.401 2.154 -0.619
O -0.490 0.123 1.591
O -1.897 -2.204 2.044
H 5.024 1.847 -0.873
C -2.239 -0.698 -0.628
SMILES: COC(=O)CC(=O)/C=C\CC(=O)O

39
C14H15N5O4S
O -3.935 -3.586 -2.524
H 3.880 4.699 3.297
N -2.619 -3.718 -5.039
H 1.691 1.360 0.895
C 0.065 -2.350 -3.087
S -1.455 -4.353 -4.093
C 2.843 4.394 3.403
H -2.460 -3.951 -6.008
C 3.478 2.984 1.489
C -1.201 1.449 2.658
H -1.569 2.714 4.351
C -1.897 -2.799 -1.793
O -0.306 -4.470 -4.931
C -1.525 -1.872 -0.844
C 0.403 2.992 3.591
H -3.552 -3.895 -4.697
H 0.687 -2.574 -3.940
H -2.173 0.980 2.643
N 0.131 -0.164 -0.130
C 0.449 -1.397 -2.150
H 4.433 3.469 1.664
H 3.670 1.926 1.320
N 2.643 3.169 2.657
C -0.854 2.409 3.600
H -2.138 -1.701 0.027
C -1.119 -3.056 -2.928
O -3.432 -3.829 -0.429
H 2.201 5.211 3.054
H 1.368 -0.842 -2.267
N -3.182 -3.474 -1.565
C 1.011 1.672 1.669
C -0.344 -1.152 -1.037
H 0.635 3.736 4.336
H 3.030 3.403 0.580
H 2.655 4.237 4.463
N -0.697 0.123 0.765
O -1.926 -5.462 -3.334
C 1.371 2.621 2.632
C -0.259 1.097 1.699
SMILES: CN(C)c1cccc(/N=N/c2ccc(S(N)(=O)=O)c([N+](=O)[O-])c2)c1

33
C13H17NO2
C 0.086 2.972 -0.551
C 3.311 0.488 0.854
H -2.335 -4.359 0.726
C -0.604 -3.039 -0.882
H 0.303 1.707 1.842
H -1.705 2.775 -1.741
C -1.781 -1.221 0.189
C -1.941 -3.444 1.165
H 0.466 3.774 -1.185
C 2.348 1.903 -0.841
O -2.548 -0.832 1.178
H 4.243 0.917 -1.032
H -0.656 -4.124 -0.880
H 0.420 -2.733 -0.657
H -0.447 3.429 0.282
C 2.202 0.718 1.661
H -1.090 -3.698 1.801
H -0.407 1.662 -2.206
H -0.869 -2.684 -1.876
C -0.912 2.130 -1.361
H -2.708 -2.976 1.769
H 2.140 0.260 2.639
C -1.260 -0.276 -0.705
H -0.590 -0.561 -1.495
C 1.170 1.537 1.216
N -1.540 -2.539 0.105
C -1.548 1.082 -0.484
H 4.115 -0.145 1.201
C 3.382 1.084 -0.400
H 2.409 2.368 -1.817
O -2.286 1.483 0.461
C 1.230 2.140 -0.040
H -2.599 0.202 1.066
SMILES: CN(C)/C(O)=C/C(=O)CCc1ccccc1

26
C7H15NO2S
H 0.149 -3.334 1.772
H -1.621 2.290 0.560
C 1.496 -1.699 1.116
C 0.896 -2.638 2.123
H 0.607 1.103 0.339
H 0.019 -2.073 -0.417
H -0.418 3.258 -1.436
O 0.881 -0.529 -2.559
H -2.013 3.983 -1.224
S 1.315 -0.290 -1.220
H -1.753 2.759 -2.466
H -2.928 1.779 -0.483
C -1.487 3.058 -1.452
H 1.661 -2.546 -0.865
N 0.298 0.808 -0.577
C -1.146 0.650 -0.736
H 0.918 -0.571 2.945
H -1.539 -0.130 -0.075
H -1.318 0.338 -1.765
H -0.467 -0.918 1.815
H 2.534 -1.435 1.257
C -1.854 1.967 -0.458
H 1.536 -3.013 2.906
C 1.073 -1.808 -0.319
O 2.634 0.170 -0.928
C 0.528 -1.181 2.145
SMILES: CCCNS(=O)(=O)CC1CC1